## Reaction thermochemistry (calculated, gas phase, 298.15 K, from a machine-learned potential, ±0.03 eV)

{"reaction": "CC(CC(C)(C)C)C(C)(C)C + C = CC(C)(C)C + CCCC(C)(C)C", "type": "exchange of groups with methane", "heat_of_reaction_ev": -0.033, "gibbs_energy_of_reaction_ev": -0.121}
{"reaction": "CC(CC(C)(C)C)C(C)(C)C + ClCl = CC(C(Cl)C(C)(C)C)C(C)(C)C + Cl", "type": "chlorination of a saturated carbon", "heat_of_reaction_ev": -1.272, "gibbs_energy_of_reaction_ev": -1.218}
{"reaction": "CC(CC(C)(C)C)C(C)(C)C + ClCl = CC(C)(C)CC(C)(Cl)C(C)(C)C + Cl", "type": "chlorination of a saturated carbon", "heat_of_reaction_ev": -1.214, "gibbs_energy_of_reaction_ev": -1.152}
{"reaction": "CC(CC(C)(C)C)C(C)(C)C + C = CC + CC(C)CC(C)C(C)(C)C", "type": "exchange of groups with methane", "heat_of_reaction_ev": 0.170, "gibbs_energy_of_reaction_ev": 0.088}
{"reaction": "O=C(CCO)Cc1ccc(Cl)cc1 + ClCl = O=C(CCO)Cc1ccc(Cl)c(Cl)c1 + Cl", "type": "chlorination of the aromatic ring", "heat_of_reaction_ev": -1.153, "gibbs_energy_of_reaction_ev": -1.119}
{"reaction": "O=C(CCO)Cc1ccc(Cl)cc1 + O = OCCC(O)(O)Cc1ccc(Cl)cc1", "type": "hydration of the carbonyl group", "heat_of_reaction_ev": -0.307, "gibbs_energy_of_reaction_ev": 0.213}
{"reaction": "O=C(CCO)Cc1ccc(Cl)cc1 + CN = CN=C(CCO)Cc1ccc(Cl)cc1 + O", "type": "imine formation with methylamine", "heat_of_reaction_ev": -0.041, "gibbs_energy_of_reaction_ev": 0.022}
{"reaction": "O=C(CCO)Cc1ccc(Cl)cc1 + NO = OCCC(Cc1ccc(Cl)cc1)=NO + O", "type": "oxime formation", "heat_of_reaction_ev": -0.417, "gibbs_energy_of_reaction_ev": -0.359}
{"reaction": "O=C(CCO)Cc1ccc(Cl)cc1 + C = CCC(=O)Cc1ccc(Cl)cc1 + CO", "type": "exchange of groups with methane", "heat_of_reaction_ev": 0.320, "gibbs_energy_of_reaction_ev": 0.198}
{"reaction": "O=C(CCO)Cc1ccc(Cl)cc1 = O=CCC(=O)Cc1ccc(Cl)cc1 + [H][H]", "type": "loss of hydrogen from the alcohol", "heat_of_reaction_ev": 0.877, "gibbs_energy_of_reaction_ev": 0.473}
{"reaction": "O=C(CCO)Cc1ccc(Cl)cc1 + CO = COC(O)(CCO)Cc1ccc(Cl)cc1", "type": "addition of methanol to the carbonyl group", "heat_of_reaction_ev": -0.426, "gibbs_energy_of_reaction_ev": 0.166}
{"reaction": "O=C(CCO)Cc1ccc(Cl)cc1 + O[N+](=O)[O-] = O=C(CCO)Cc1ccc(Cl)cc1[N+](=O)[O-] + O", "type": "nitration of the aromatic ring with nitric acid", "heat_of_reaction_ev": -1.198, "gibbs_energy_of_reaction_ev": -1.109}
{"reaction": "NCC1CCN(F)C(=O)C1 + ClCl = NCC1CCN(F)C(=O)C1Cl + Cl", "type": "chlorination of a saturated carbon", "heat_of_reaction_ev": -1.133, "gibbs_energy_of_reaction_ev": -1.101}
{"reaction": "NCC1CCN(F)C(=O)C1 + C = CC1CCN(F)C(=O)C1 + CN", "type": "exchange of groups with methane", "heat_of_reaction_ev": 0.201, "gibbs_energy_of_reaction_ev": 0.121}
{"reaction": "NCC1CCN(F)C(=O)C1 + ClCl = NCC1CC(=O)N(F)CC1Cl + Cl", "type": "chlorination of a saturated carbon", "heat_of_reaction_ev": -1.275, "gibbs_energy_of_reaction_ev": -1.244}